Calculated geometry (gas phase, Å, at the energy minimum):

46
C17H23BrN4O
C 1.552 -0.955 2.972
H 0.629 -1.794 -3.882
N 0.387 0.484 -7.093
H 0.175 1.401 3.160
C -0.978 -0.833 2.283
H -4.131 -2.203 1.723
H 0.588 -2.015 1.368
C 0.429 1.170 2.122
H 1.304 0.758 -6.763
C -2.109 -1.618 1.687
H 0.560 -0.066 4.702
C -0.165 -0.547 -6.227
C -0.382 -0.122 -4.796
H 2.581 1.872 3.329
H 3.484 1.624 1.814
H 1.827 -0.029 1.069
C -3.335 -1.655 2.203
H -1.259 -0.544 3.298
C 1.314 2.316 1.596
C 0.321 -1.664 2.366
H -3.570 -1.139 3.125
N -0.592 0.240 0.080
H -1.677 1.092 1.585
C 0.084 -0.873 -3.718
H -1.126 -0.856 -6.639
H 2.407 -1.617 2.817
C -1.242 1.398 -3.339
C -0.780 0.636 -2.268
C -1.036 1.096 -0.860
N -1.048 1.022 -4.600
H 1.078 3.330 1.907
H 1.408 2.277 0.510
H -1.778 2.318 -3.152
H -0.196 1.310 -7.030
H 2.318 -0.098 4.788
C 2.504 1.579 2.282
H -1.901 -2.153 0.765
C 1.443 -0.657 4.460
C 1.672 0.289 2.107
H 1.393 -1.578 5.035
H 0.488 -1.419 -6.252
H -0.118 -0.581 -0.263
C -0.770 0.495 1.494
O -1.605 2.152 -0.633
N -0.113 -0.503 -2.454
Br -0.035 -3.339 3.322

Structure: C=C[C@H]1[C@H](Br)[C@H](C)[C@@H]2CC[C@H]2[C@H]1NC(=O)c1cnc(CN)cn1

25
C8H12BrFN2O
H 2.145 -2.764 0.821
C -2.016 0.001 0.817
O 0.370 1.523 0.360
H -0.530 2.164 -1.459
C 0.462 0.414 -0.562
H -2.610 0.820 -1.090
H -1.334 -2.030 1.076
H 2.496 -2.049 2.489
H -3.044 -0.261 1.056
H 0.597 -1.702 -0.621
H 1.894 2.346 -1.135
H 1.573 1.940 -2.698
F -2.550 2.246 0.316
C -1.997 1.092 -0.230
Br -2.089 -1.963 -1.261
H -1.539 0.389 1.720
C 1.037 -1.049 1.347
C 1.940 -2.004 1.564
C 0.236 -0.947 0.077
H 0.853 -0.289 2.098
C -1.246 -1.222 0.356
N 1.565 0.396 -1.458
N 2.067 1.660 -1.863
C -0.608 1.401 -0.692
H 2.329 -0.111 -1.030

Structure: C=C[C@H]1[C@H](Br)C[C@@H](F)[C@H]2O[C@@]12NN

25
C8H12BrFN2O
H 1.940 -1.118 -0.439
H -1.717 -2.029 1.723
H 3.606 0.034 -1.794
H -0.098 -2.380 -0.058
C 2.584 0.381 -1.755
C -0.814 -0.800 -1.346
H 0.124 1.103 -1.549
C -0.032 0.661 0.517
H -1.711 -2.655 -0.718
O 0.469 -0.245 1.539
C 0.244 0.221 -0.918
C -1.667 -1.295 0.918
F -2.978 -0.917 0.628
Br -0.371 -1.573 -3.078
C 1.667 -0.248 -1.023
H 1.100 2.279 0.248
H 2.331 1.252 -2.346
H -0.638 2.781 2.322
C -1.039 -1.896 -0.323
H -1.752 -0.279 -1.523
C -0.949 -0.063 1.392
H -1.433 0.465 2.208
H 0.619 1.764 2.642
N 0.292 2.510 2.036
N 0.223 2.046 0.697

Structure: C=C[C@H]1[C@@H](Br)C[C@H](F)[C@H]2O[C@@]12NN

32
C13H13Br2ClFNS
Cl -1.621 1.029 -1.100
N 0.515 2.228 0.093
Br -1.265 2.286 3.815
C 0.184 -0.132 0.605
C 0.537 -1.513 -2.280
C 2.166 -0.842 -3.986
C 0.125 0.990 -0.441
H 0.657 -0.422 -5.459
H -1.105 -1.168 -3.619
C -0.589 0.279 1.887
H 0.858 1.651 2.725
C 0.900 -0.754 -4.463
H -0.594 -3.018 -1.207
C -1.476 -1.442 3.462
C -0.276 2.696 1.221
H 0.527 -0.828 3.434
H -1.332 2.824 0.960
H -0.794 -2.056 0.876
H -1.341 -2.138 4.277
C -0.036 -1.158 -3.468
F 3.284 -0.545 -4.640
C -0.156 1.676 2.335
H 0.715 0.748 -1.316
H -1.639 0.332 1.581
H -2.471 -1.344 3.048
C -0.458 -0.722 2.996
H 0.119 3.654 1.550
C -0.142 -2.040 -1.085
S 2.266 -1.385 -2.358
H 0.613 2.929 -0.625
C -0.279 -1.476 0.121
Br 2.110 -0.338 1.064

Structure: C=C[C@H]1[C@H](Br)CN[C@H](Cl)[C@]1(Br)/C=C\c1ccc(F)s1

32
C13H13Br2ClFNS
C 3.404 -1.233 2.152
C 0.412 -2.436 0.453
H -1.327 -1.151 -2.049
F -4.226 3.404 -2.436
H -1.017 -3.207 -0.950
H -0.061 -0.045 2.231
H 1.434 -1.468 2.801
C -3.221 3.058 -1.639
C -0.216 -2.472 -0.927
C 1.464 -1.328 0.588
H -0.307 0.821 -1.495
C 0.164 -0.103 -1.193
Cl 1.490 -0.331 -2.455
H 4.092 -1.119 1.325
C 0.767 0.013 0.219
C 2.093 -1.338 1.949
H 3.820 -1.255 3.149
C -1.164 2.949 -0.646
H 0.544 -2.760 -1.660
Br 1.214 -4.178 0.791
S -3.463 1.819 -0.472
C -1.970 3.579 -1.639
C -1.346 1.164 1.181
N -0.778 -1.157 -1.202
C -1.819 1.975 0.058
C -0.255 0.388 1.258
Br 2.125 1.440 0.227
H -0.357 -2.324 1.215
H -1.649 4.366 -2.302
H -1.953 1.217 2.078
H 2.240 -1.495 -0.160
H -0.135 3.209 -0.449

Structure: C=C[C@H]1[C@H](Br)CN[C@H](Cl)[C@@]1(Br)/C=C\c1ccc(F)s1

34
C11H14BrN5O3
H -1.596 2.430 -0.014
N -0.838 1.770 0.046
C -1.136 0.414 -0.308
N 2.636 -0.253 4.724
H 0.267 3.020 -1.255
N 0.515 0.037 4.307
Br 1.714 2.849 0.712
C 0.377 2.165 -0.600
O 2.427 -0.372 3.294
H -2.754 -2.060 0.969
H -0.507 1.489 -4.474
H -1.684 0.337 -1.261
H 2.003 0.844 -1.221
H -0.483 0.045 1.985
H -1.235 -3.305 -0.619
H -0.908 2.383 -2.916
C 1.099 -0.426 0.750
O -1.905 -0.249 0.668
C -2.191 -1.570 0.180
O 2.238 -0.807 0.635
H -2.833 -1.477 -0.702
C -0.930 -2.359 -0.170
H 0.939 -2.127 -1.262
H -0.477 -1.476 -2.098
C 0.238 -0.215 -0.510
C 0.564 0.861 -2.780
C 1.134 -0.179 3.175
C 0.000 -1.594 -1.123
C -0.331 1.616 -3.416
H 1.105 0.110 -3.345
C 0.922 0.915 -1.321
H -0.393 -2.603 0.748
N 0.501 -0.191 1.972
N 1.521 -0.023 5.229

Structure: C=C[C@H]1[C@H](Br)N[C@@H]2OCCC[C@@]12C(=O)Nc1nnno1